## Tautomers (calculated, isolated molecules, 298.15 K, ±2 kJ/mol)

tautomer A: tautomer B | ΔH (A to B) (kJ/mol) | ΔG (A to B) (kJ/mol) | B at equilibrium (%)
- C=C(O)OC=CN(C)CC(C)(C)C: CC(=O)OC=CN(C)CC(C)(C)C | -107 | -110 | >99